Geometry of CS(=O)(=O)[C@H]1C[C@@H]1c1cccs1, C8H10O2S2, calculated (gas phase, Å, at the energy minimum)

Rotational constants (GHz): 1.819, 0.391, 0.351

22
C8H10O2S2
C -0.8746 1.6331 -2.5007
S -2.0600 1.1889 -1.2702
O -2.7746 2.3726 -0.8969
O -2.7704 0.0314 -1.7351
C -1.0629 0.6907 0.0802
C -1.6030 -0.3915 0.9712
C -0.4589 -0.6952 0.0550
C 0.9055 -0.8780 0.5912
C 1.2907 -1.2938 1.8352
C 2.7046 -1.3398 1.9926
C 3.3672 -0.9589 0.8630
S 2.2797 -0.5393 -0.3921
H -1.4463 1.9682 -3.3628
H -0.2773 0.7617 -2.7540
H -0.2565 2.4419 -2.1203
H -0.4952 1.4951 0.5256
H -2.5619 -0.8090 0.7054
H -1.4033 -0.2767 2.0250
H -0.7219 -1.2819 -0.8162
H 0.5861 -1.5677 2.6058
H 3.2032 -1.6459 2.8988
H 4.4299 -0.9057 0.6994